Electron affinities of radicals, computed (isolated molecules, 298.15 K, machine-learned potential, ±2 kJ/mol)

radical: anion | electron affinity (kJ/mol)
CC[C](O)C(=O)OCc1ccccc1: CC[C-](O)C(=O)OCc1ccccc1 | 130.7
C=CCC1CCC[N]C1NC=O: C=CCC1CCC[N-]C1NC=O | 143.8
COC(=O)C([NH])C(=O)OCC(C)C: COC(=O)C([NH-])C(=O)OCC(C)C | 149.4
COC(=O)[C](N)C(=O)OCC(C)C: COC(=O)[C-](N)C(=O)OCC(C)C | 166.0
[O]CCC=CC=Nc1ccccc1: [O-]CCC=CC=Nc1ccccc1 | 222.3
CCC([O])C(=O)OCc1ccccc1: CCC([O-])C(=O)OCc1ccccc1 | 246.4
[CH2]S(=O)(=O)c1nc(OC)cs1: [CH2-]S(=O)(=O)c1nc(OC)cs1 | 260.0
[NH]c1nc2ccc(C(=O)O)cc2[nH]1: [NH-]c1nc2ccc(C(=O)O)cc2[nH]1 | 260.9
C=CCC1CCCNC1[N]C=O: C=CCC1CCCNC1[N-]C=O | 290.3
NC1=Nc2ccc(C(=O)O)cc2[N]1: Nc1nc2ccc(C(=O)O)cc2[n-]1 | 295.2
Nc1nc2ccc(C([O])=O)cc2[nH]1: Nc1nc2ccc(C(=O)[O-])cc2[nH]1 | 336.4